Geometry (calculated, gas phase, Å, at the energy minimum)

49
C16H30N2O
C -2.370 -1.877 1.923
C -2.416 -2.714 -0.321
C -1.102 -1.931 -0.202
H 2.897 -1.123 -1.067
H -0.267 -2.516 -0.596
H -3.695 -1.117 0.391
C -0.112 -2.817 2.027
H 0.867 -1.632 -2.128
N -2.281 -3.086 2.750
H -1.557 -0.753 -1.954
C -3.315 -2.079 0.739
C -0.920 -3.123 3.278
H 1.313 5.940 0.905
N 3.053 0.900 -1.389
H 2.921 0.996 -0.391
O 1.437 2.679 0.077
H 3.123 -0.679 -2.745
H 0.672 0.090 -0.069
H -0.424 1.628 -2.449
H -0.737 -2.355 4.043
H -1.878 0.059 -0.433
H 3.134 2.874 -2.038
C 0.880 4.981 0.622
H 2.538 3.807 1.331
H 0.862 3.488 -1.734
H -2.836 -2.679 -1.326
C 2.587 -0.408 -1.832
H -0.531 -0.748 1.541
H -2.248 -3.760 -0.059
H -4.167 -2.701 1.009
C 1.084 -0.562 -2.084
H 0.828 -0.167 -3.071
H 0.296 5.128 -0.286
H -0.699 -4.099 3.709
H 0.905 -2.494 2.241
C -1.164 -0.595 -0.943
H -2.979 -3.087 3.481
H -0.824 2.007 -0.779
C 2.423 2.044 -2.025
C -0.046 1.589 -1.422
H 2.201 1.811 -3.069
H -2.639 -0.997 2.518
C -0.942 -1.733 1.319
C 1.972 3.950 0.412
H -0.064 -3.714 1.407
C 0.185 0.123 -1.050
H 2.675 4.281 -0.359
H 0.208 4.654 1.413
C 1.151 2.518 -1.313
SMILES: CCO[C@H]1CNCC[C@H](C[C@@H]2CC[C@H]3NCC[C@@H]23)C1

32
C9H19NO3
H 2.413 -1.308 2.015
C 0.604 -0.994 0.887
H -2.071 -1.544 1.097
H 1.036 -2.164 -2.314
H -2.710 -0.017 0.517
H 1.521 0.682 -0.848
H 2.066 -1.983 -0.283
O 2.017 0.727 1.945
C 0.464 -1.518 -1.646
H -0.898 3.082 -1.626
C -0.585 -0.034 0.813
H -1.796 2.283 0.566
N -1.956 -1.237 -0.956
O 2.160 -0.034 -0.741
H 2.451 0.802 1.087
C -0.392 3.324 -0.693
H -1.972 -0.456 -1.599
C 1.566 -0.612 2.012
H -1.237 -2.642 -2.281
H 0.681 3.352 -0.878
C -0.899 -2.156 -1.364
C 1.349 -1.175 -0.439
H -0.201 2.529 1.304
C -1.886 -0.723 0.398
C -0.719 2.303 0.368
O -0.292 1.030 -0.098
H 0.284 -0.593 -2.198
H -0.709 4.315 -0.373
H -0.733 0.396 1.811
H 1.055 -0.709 2.970
H -0.823 -2.945 -0.612
H 0.209 -1.979 1.160
SMILES: CCO[C@H]1CNCC[C@@H](O)[C@H]1CO

42
C13H23N5O
H -0.061 3.399 -3.016
H -0.923 5.067 -1.509
C -0.239 1.844 0.795
C 2.051 1.186 0.847
C -0.047 -3.252 -0.165
C -1.056 3.088 1.139
H 0.382 4.223 -0.675
C -0.762 1.124 -0.466
C -1.230 -2.534 -0.113
C 3.433 1.790 0.860
N 0.727 -6.177 1.449
H 1.844 0.655 1.784
H 0.968 -2.926 -0.311
H 4.183 1.012 1.000
H 1.480 -5.384 -0.315
C -1.415 -1.099 -0.237
H -3.283 -3.389 0.187
H 1.941 0.463 0.036
H -0.401 3.718 1.753
H -2.451 -0.738 -0.206
C -0.148 1.676 -1.752
N -1.694 -4.739 0.164
C 0.528 -5.692 0.112
H 0.106 -6.488 -0.495
H -2.064 4.619 0.293
H -0.360 0.963 -2.551
H -1.691 2.968 -2.513
H -0.328 1.143 1.634
H 0.935 1.703 -1.630
C -2.218 -3.519 0.093
C -0.658 3.053 -2.169
H 3.526 2.513 1.669
H 3.635 2.300 -0.080
N -1.596 3.782 -0.021
H -1.851 1.268 -0.488
H -1.903 2.783 1.756
C -0.632 4.110 -1.073
H -0.157 -6.459 1.849
O 1.118 2.245 0.700
H 1.118 -5.457 2.040
N -0.437 -0.295 -0.370
N -0.371 -4.549 -0.004
SMILES: CCO[C@H]1CNCCC[C@H]1/N=C/c1cnn(CN)c1

27
C10H14N2O
N 3.326 -1.967 2.080
O -1.761 0.671 -0.770
H -1.508 0.979 -2.789
C 0.392 1.325 0.155
C 0.832 -1.328 0.946
H 2.513 -3.800 2.550
H 2.410 1.515 0.627
H 0.291 -3.311 1.562
H 0.423 2.233 -0.445
C -3.378 1.791 -2.085
C -1.909 1.497 -1.911
C -0.435 0.249 -0.537
N 1.748 0.828 0.306
C 1.886 -0.411 0.932
H -1.346 2.428 -1.790
H -3.935 0.865 -2.215
H -1.223 -0.764 1.148
C -0.507 -0.979 0.351
H -3.768 2.307 -1.210
C 3.102 -0.788 1.512
H -0.086 1.560 1.115
H 0.053 -0.001 -1.487
C 2.315 -2.843 2.086
C 1.074 -2.565 1.536
H 3.932 -0.088 1.506
H -0.904 -1.824 -0.213
H -3.537 2.420 -2.960
SMILES: CCO[C@H]1CNc2cnccc2C1

26
C8H14O4
H 4.023 -0.733 3.133
C 2.992 -0.868 2.810
C 0.809 0.872 0.437
O -1.809 0.557 -2.632
C 2.629 0.160 1.767
O 1.276 -0.044 1.405
C -0.819 -0.473 -0.685
H -3.940 -0.771 -3.219
H -1.147 0.461 1.282
O 0.425 -0.576 -1.351
H -1.143 1.593 -0.087
H -4.996 -1.091 -1.813
C -4.172 -0.498 -2.193
H 2.339 -0.775 3.676
H 2.751 1.176 2.159
O -3.059 -0.793 -1.340
H 2.883 -1.872 2.403
H -4.408 0.562 -2.151
H 1.100 1.365 -1.644
H 3.280 0.062 0.893
H 2.286 0.184 -1.038
C -0.695 0.687 0.321
H 1.089 1.893 0.714
C 1.252 0.515 -0.973
C -1.919 -0.175 -1.684
H -1.028 -1.419 -0.189
SMILES: CCO[C@H]1CO[C@H](C(=O)OC)C1

26
C8H14O4
O -1.901 0.179 -0.792
O 0.948 0.237 0.518
C 0.640 1.494 2.498
H 1.932 -1.412 -2.149
H 0.493 -0.647 2.334
C 1.323 -0.676 -1.628
C 1.091 0.173 1.923
C -0.140 -0.892 -2.002
H 2.255 -1.333 0.245
H -0.277 -1.118 -3.058
H -0.411 1.664 2.269
H -3.129 1.755 -1.360
H 2.141 -0.025 2.172
H 1.685 0.326 -1.838
H 0.766 1.499 3.579
H -3.366 1.064 0.270
H 1.222 2.308 2.073
O -0.764 1.401 -2.295
C -2.637 1.364 -0.473
C 0.190 -2.030 -0.022
H -1.966 2.121 -0.075
H -0.489 -1.788 0.796
O -0.530 -2.022 -1.257
C -0.959 0.361 -1.717
H 0.588 -3.034 0.123
C 1.296 -0.970 -0.136
SMILES: CCO[C@H]1CO[C@@H](C(=O)OC)C1